**Calculated conformers (gas phase, atoms numbered as in the SMILES, hydrogens last, ±0.004 eV)**

CS(=O)(=O)C[C@H](F)CC(=O)O:

conformer	shape	ΔE (eV)
1	C1-S2-C5-C6 76°; S2-C5-C6-F7 -72°; C5-C6-C8-C9 60°; C6-C8-C9-O10 -21°; C8-C9-O11-H20 178°	0.000
2	C1-S2-C5-C6 70°; S2-C5-C6-F7 -72°; C5-C6-C8-C9 -174°; C6-C8-C9-O10 27°; C8-C9-O11-H20 -178°	0.013
3	C1-S2-C5-C6 174°; S2-C5-C6-F7 -173°; C5-C6-C8-C9 55°; C6-C8-C9-O10 -11°; C8-C9-O11-H20 178°	0.017
4	C1-S2-C5-C6 -97°; S2-C5-C6-F7 -173°; C5-C6-C8-C9 59°; C6-C8-C9-O10 -56°; C8-C9-O11-H20 180°	0.038
5	C1-S2-C5-C6 171°; S2-C5-C6-F7 -168°; C5-C6-C8-C9 -174°; C6-C8-C9-O10 25°; C8-C9-O11-H20 -178°	0.049

C#C[C@H]1CCC[C@@H](C(=O)OC)O1:

conformer	shape	ΔE (eV)
1	C6-C7-C8-O9 -15°; C7-C8-O10-C11 180°; C2 on C3 equatorial; C8 on C7 equatorial	0.000
2	C6-C7-C8-O9 -9°; C7-C8-O10-C11 -178°; C2 on C3 axial; C8 on C7 axial	0.003
3	C6-C7-C8-O9 101°; C7-C8-O10-C11 176°; C2 on C3 equatorial; C8 on C7 equatorial	0.004
4	C6-C7-C8-O9 180°; C7-C8-O10-C11 180°; C2 on C3 axial; C8 on C7 axial	0.095

NC(=O)CC(=O)O/N=C/CF:

conformer	shape	ΔE (eV)
1	H12-N1-C2-O3 -172°; N1-C2-C4-C5 -33°; C2-C4-C5-O6 39°; C4-C5-O7-N8 -176°; C5-O7-N8-C9 -179°; hydrogen bond N1-H···O6 2.02 Å	0.000
2	H12-N1-C2-O3 -173°; N1-C2-C4-C5 -30°; C2-C4-C5-O6 36°; C4-C5-O7-N8 -175°; C5-O7-N8-C9 -174°; hydrogen bond N1-H···O6 2.02 Å	0.002
3	H12-N1-C2-O3 -173°; N1-C2-C4-C5 -12°; C2-C4-C5-O6 4°; C4-C5-O7-N8 -2°; C5-O7-N8-C9 180°; hydrogen bond N1-H···O6 1.95 Å	0.039
4	H12-N1-C2-O3 -5°; N1-C2-C4-C5 38°; C2-C4-C5-O6 -95°; C4-C5-O7-N8 -6°; C5-O7-N8-C9 -175°	0.091
5	H12-N1-C2-O3 -6°; N1-C2-C4-C5 -34°; C2-C4-C5-O6 40°; C4-C5-O7-N8 -177°; C5-O7-N8-C9 -176°; hydrogen bond N1-H···O6 2.02 Å	0.101

18
NC(=O)CC(=O)O/N=C/CF conformer 1, 0.000 eV
N 0.6356 -2.6145 2.3480
C -0.0701 -1.5472 2.7755
O -0.1920 -1.2373 3.9440
C -0.8044 -0.7461 1.7042
C -0.1597 -0.6743 0.3459
O 0.4202 -1.5557 -0.2199
O -0.3643 0.5720 -0.1692
N 0.1429 0.7024 -1.4843
C -0.0597 1.8926 -1.8835
C 0.4304 2.2538 -3.2438
F -0.6128 2.8148 -3.9592
H 0.7968 -2.7531 1.3648
H 1.1477 -3.1374 3.0340
H -0.9805 0.2482 2.1004
H -1.7785 -1.2202 1.5624
H -0.5631 2.6367 -1.2737
H 1.2252 2.9967 -3.1808
H 0.7862 1.3686 -3.7647

18
NC(=O)CC(=O)O/N=C/CF conformer 2, 0.002 eV
N -1.4568 2.9843 1.3095
C -2.2011 1.8604 1.3541
O -3.4098 1.8500 1.4776
C -1.4414 0.5383 1.3149
C -0.1380 0.5112 0.5627
O 0.6729 1.3893 0.4945
O -0.0029 -0.7125 -0.0246
N 1.2480 -0.8669 -0.6692
C 1.2500 -1.9739 -1.2949
C 2.4996 -2.3579 -2.0102
F 2.1875 -2.6437 -3.3276
H -0.4755 2.9328 1.0945
H -1.9414 3.8627 1.3104
H -1.2098 0.2734 2.3494
H -2.1190 -0.2178 0.9326
H 0.3863 -2.6315 -1.3210
H 3.2173 -1.5423 -1.9812
H 2.9341 -3.2558 -1.5716

18
NC(=O)CC(=O)O/N=C/CF conformer 3, 0.039 eV
N 2.4600 1.3139 -2.3367
C 2.0972 0.0903 -1.9070
O 2.6157 -0.9416 -2.2899
C 0.9400 -0.0149 -0.9193
C 0.4186 1.2322 -0.2606
O 0.7636 2.3613 -0.4739
O -0.5544 1.0764 0.6894
N -0.9622 -0.2582 0.8914
C -1.8611 -0.2901 1.7905
C -2.4026 -1.6221 2.1824
F -3.7826 -1.5840 2.1018
H 2.0689 2.1358 -1.9093
H 3.2402 1.3689 -2.9649
H 1.2368 -0.7296 -0.1552
H 0.1143 -0.4990 -1.4416
H -2.2281 0.6109 2.2720
H -2.1370 -1.8546 3.2134
H -2.0273 -2.3958 1.5176

18
NC(=O)CC(=O)O/N=C/CF conformer 4, 0.091 eV
N -2.1002 -1.4552 0.9577
C -1.7294 -0.1631 1.1434
O -2.4110 0.7828 0.8156
C -0.3760 0.0184 1.8289
C 0.6285 -1.0094 1.3845
O 0.8447 -2.0365 1.9635
O 1.3190 -0.7875 0.2250
N 0.8761 0.3522 -0.4779
C 1.4894 0.4332 -1.5885
C 1.1743 1.5963 -2.4656
F 0.8393 1.1262 -3.7228
H -3.0194 -1.6327 0.5966
H -1.5686 -2.2136 1.3451
H -0.0528 1.0328 1.6350
H -0.5159 -0.1390 2.8968
H 2.2189 -0.3072 -1.9018
H 0.3380 2.1599 -2.0598
H 2.0450 2.2423 -2.5757

NC(=O)CC(=O)O/N=C\CF:

conformer	shape	ΔE (eV)
1	H12-N1-C2-O3 171°; N1-C2-C4-C5 35°; C2-C4-C5-O6 -40°; C4-C5-O7-N8 177°; C5-O7-N8-C9 179°; hydrogen bond N1-H···O6 2.03 Å	0.000
2	H12-N1-C2-O3 -177°; N1-C2-C4-C5 -4°; C2-C4-C5-O6 2°; C4-C5-O7-N8 0°; C5-O7-N8-C9 178°; hydrogen bond N1-H···O6 1.95 Å	0.011
3	H12-N1-C2-O3 7°; N1-C2-C4-C5 37°; C2-C4-C5-O6 -42°; C4-C5-O7-N8 178°; C5-O7-N8-C9 -178°; hydrogen bond N1-H···O6 2.03 Å	0.124

18
NC(=O)CC(=O)O/N=C\CF conformer 1, 0.000 eV
N 2.0892 0.4386 2.7333
C 1.9741 1.2489 1.6602
O 2.2930 2.4210 1.6564
C 1.4795 0.5979 0.3710
C 0.4657 -0.5053 0.5198
O 0.4586 -1.3600 1.3568
O -0.4533 -0.3980 -0.4829
N -1.4153 -1.4499 -0.4494
C -2.2431 -1.2526 -1.3956
C -2.2224 -0.1203 -2.3712
F -3.2693 -0.2804 -3.2547
H 1.6797 -0.4802 2.7159
H 2.3679 0.8590 3.6008
H 1.1024 1.3874 -0.2699
H 2.3507 0.1587 -0.1209
H -3.0299 -1.9911 -1.4788
H -2.3386 0.8339 -1.8587
H -1.2889 -0.1076 -2.9320

18
NC(=O)CC(=O)O/N=C\CF conformer 2, 0.011 eV
N -3.0559 1.0577 1.4119
C -2.6874 1.1535 0.1208
O -3.3826 1.6527 -0.7441
C -1.3314 0.5902 -0.2911
C -0.4126 0.0305 0.7584
O -0.6252 -0.0625 1.9358
O 0.8051 -0.4298 0.3364
N 1.0278 -0.3057 -1.0604
C 2.1986 -0.7341 -1.3168
C 3.1710 -1.2719 -0.3181
F 4.3398 -1.5960 -0.9742
H -2.4273 0.6711 2.0947
H -3.9461 1.4421 1.6693
H -0.8109 1.3730 -0.8394
H -1.5181 -0.1822 -1.0366
H 2.4901 -0.6932 -2.3582
H 2.7763 -2.1659 0.1630
H 3.3888 -0.5297 0.4484

18
NC(=O)CC(=O)O/N=C\CF conformer 3, 0.124 eV
N -0.0214 -1.7506 2.9881
C -0.1625 -2.2530 1.7424
O 0.0591 -3.4105 1.4479
C -0.7071 -1.2916 0.6894
C -0.2440 0.1367 0.7961
O -0.1373 0.7778 1.8008
O 0.0144 0.6104 -0.4580
N 0.4144 1.9661 -0.4459
C 0.6029 2.3640 -1.6428
C 0.4227 1.5460 -2.8891
F -0.9271 1.3545 -3.1252
H 0.3849 -2.3493 3.6835
H -0.0719 -0.7565 3.1353
H -0.4761 -1.7035 -0.2868
H -1.7941 -1.2750 0.7967
H 0.9113 3.3989 -1.7067
H 0.8422 2.0656 -3.7470
H 0.8897 0.5700 -2.7788

OB(O)[SiH2]OCCc1ccccc1:

conformer	shape	ΔE (eV)
1	H14-O1-B2-O3 -1°; O1-B2-O3-H15 179°; O1-B2-Si4-O5 164°; B2-Si4-O5-C6 -68°; Si4-O5-C6-C7 148°	0.000
2	H14-O1-B2-O3 -180°; O1-B2-O3-H15 -180°; O1-B2-Si4-O5 2°; B2-Si4-O5-C6 155°; Si4-O5-C6-C7 -106°; hydrogen bond O1-H···O5 2.30 Å	0.110
3	H14-O1-B2-O3 -180°; O1-B2-O3-H15 -180°; O1-B2-Si4-O5 0°; B2-Si4-O5-C6 179°; Si4-O5-C6-C7 -96°	0.159
4	H14-O1-B2-O3 -1°; O1-B2-O3-H15 -1°; O1-B2-Si4-O5 -12°; B2-Si4-O5-C6 151°; Si4-O5-C6-C7 -110°	0.257
5	H14-O1-B2-O3 0°; O1-B2-O3-H15 -1°; O1-B2-Si4-O5 172°; B2-Si4-O5-C6 63°; Si4-O5-C6-C7 175°	0.296

C=C[C@H](C#N)OC/C=C/OC(C)=O:

conformer	shape	ΔE (eV)
1	C1-C2-C3-C4 -116°; C2-C3-O6-C7 -179°; C3-O6-C7-C8 65°; O6-C7-C8-C9 -118°; C8-C9-O10-C11 179°	0.000
2	C1-C2-C3-C4 1°; C2-C3-O6-C7 63°; C3-O6-C7-C8 172°; O6-C7-C8-C9 118°; C8-C9-O10-C11 -179°	0.010
3	C1-C2-C3-C4 -3°; C2-C3-O6-C7 -169°; C3-O6-C7-C8 -178°; O6-C7-C8-C9 -117°; C8-C9-O10-C11 180°	0.014
4	C1-C2-C3-C4 0°; C2-C3-O6-C7 67°; C3-O6-C7-C8 -173°; O6-C7-C8-C9 -116°; C8-C9-O10-C11 -177°	0.022
5	C1-C2-C3-C4 -115°; C2-C3-O6-C7 -174°; C3-O6-C7-C8 179°; O6-C7-C8-C9 0°; C8-C9-O10-C11 -179°	0.064